**Proton affinities, computed (isolated molecules, 298.15 K, from a machine-learned potential, ±2 kJ/mol)**

CCC(=O)C(=O)CCC(=O)O:

| ion formed | atom | proton affinity (kJ/mol) |
| --- | --- | --- |
| CCC(=[OH+])C(=O)CCC(=O)O | O | 849.1 |
| CCC(=O)C(=O)CCC(O)=[OH+] | O | 848.6 |

CCC(=O)C(=O)CCC(C)=O:

| ion formed | atom | proton affinity (kJ/mol) |
| --- | --- | --- |
| CCC(=O)C(=O)CCC(C)=[OH+] | O | 865.3 |
| CCC(=[OH+])C(=O)CCC(C)=O | O | 862.3 |

CCC(=O)C(=O)CN(C)C:

| ion formed | atom | proton affinity (kJ/mol) |
| --- | --- | --- |
| CCC(=O)C(=O)C[NH+](C)C | N | 955.1 |

CCCC(=O)C(=O)CSC:

| ion formed | atom | proton affinity (kJ/mol) |
| --- | --- | --- |
| CCCC(=[OH+])C(=O)CSC | O | 833.7 |
| CCCC(=O)C(=O)C[SH+]C | S | 832.3 |

CCCC(=O)C(=O)Cc1ccc(C)cc1:

| ion formed | atom | proton affinity (kJ/mol) |
| --- | --- | --- |
| CCCC(=O)C(=[OH+])Cc1ccc(C)cc1 | O | 832.1 |
| CCCC(=[OH+])C(=O)Cc1ccc(C)cc1 | O | 829.9 |

CN(C)CC(=O)C(=O)CCc1ccccc1:

| ion formed | atom | proton affinity (kJ/mol) |
| --- | --- | --- |
| C[NH+](C)CC(=O)C(=O)CCc1ccccc1 | N | 976.5 |

CN(C)CC(=O)C(=O)Cc1ccc(Cl)cc1:

| ion formed | atom | proton affinity (kJ/mol) |
| --- | --- | --- |
| C[NH+](C)CC(=O)C(=O)Cc1ccc(Cl)cc1 | N | 956.4 |

COC(=O)CC(=O)C(=O)CCC#N:

| ion formed | atom | proton affinity (kJ/mol) |
| --- | --- | --- |
| COC(=[OH+])CC(=O)C(=O)CCC#N | O | 856.4 |
| COC(=O)CC(=O)C(=O)CCC#[NH+] | N | 818.8 |
| C[OH+]C(=O)CC(=O)C(=O)CCC#N | O | 792.1 |